## Geometry (computed, gas phase, Å, at the energy minimum)

### Cc1ccccc1C(=O)Nc1cnn[nH]1, C10H10N4O

25
C10H10N4O
H 2.105 2.131 -2.260
C 1.594 -1.774 -2.750
H -0.624 -2.225 -0.247
C 0.061 -1.715 -0.911
C -1.308 0.311 2.532
C -0.557 0.421 0.214
H -2.106 2.088 1.739
C 1.251 1.846 -1.650
N -2.005 1.462 2.522
H 2.136 -2.323 -3.507
C 1.748 -0.395 -2.654
H 1.418 2.195 -0.633
H 0.367 2.362 -2.017
N -2.232 0.703 4.500
C 0.214 -0.330 -0.817
C 0.743 -2.440 -1.879
N -2.565 1.692 3.725
H -1.067 -1.071 4.253
O -1.099 1.494 0.004
N -0.620 -0.193 1.437
H 2.417 0.115 -3.334
H -0.080 -1.026 1.583
H 0.605 -3.509 -1.954
C 1.060 0.356 -1.703
C -1.457 -0.174 3.808

Rotational constants (GHz): 1.688, 0.307, 0.270

### O=C(O)CC(=O)OCl, C3H3ClO4

11
C3H3ClO4
Cl 1.508 -1.327 2.873
O -1.608 1.128 -1.363
C -0.057 -0.451 -0.583
O -0.393 1.711 0.433
C -0.678 0.914 -0.416
H 0.388 -0.521 -1.573
H -1.961 2.013 -1.207
H -0.840 -1.202 -0.498
O 0.428 -1.108 1.596
O 2.190 -0.491 0.294
C 1.023 -0.667 0.445

Rotational constants (GHz): 4.230, 0.865, 0.816

### CCc1nc(OC)c(CC2(C)CCC2)[nH]1, C12H20N2O

35
C12H20N2O
H 0.745 -4.397 -0.001
H -0.753 -1.518 -1.616
C -2.464 2.741 0.843
C 1.732 -1.993 0.763
C -0.195 0.189 -0.475
H 3.113 -3.667 0.127
H -3.505 2.857 -1.058
H 0.726 -3.684 -1.627
H 3.592 2.442 -0.628
H -1.059 -1.538 1.544
C -1.315 1.916 0.378
H 2.091 3.331 -1.002
H -0.624 -3.238 1.705
N -0.071 2.339 0.246
C -3.112 3.529 -0.295
H 2.821 -2.424 -1.096
O 1.935 1.310 -0.549
C 0.084 -1.175 -0.997
C 2.382 -2.958 -0.255
H -3.204 2.098 1.322
C 0.364 -2.236 0.074
N -1.436 0.633 -0.040
C -0.827 -2.446 0.985
C 0.974 -3.503 -0.580
H 2.463 2.903 0.674
H -2.092 3.427 1.603
H 1.741 -2.408 1.771
C 2.549 2.579 -0.361
H 2.091 -0.965 0.791
H -2.280 0.090 -0.035
C 0.611 1.278 -0.275
H -1.713 -2.734 0.412
H 0.949 -1.100 -1.658
H -3.933 4.141 0.075
H -2.379 4.181 -0.766

Rotational constants (GHz): 0.959, 0.374, 0.292

### C[Si](C)(C)/N=C/C=C/c1ccc(Cl)cc1, C12H16ClNSi

31
C12H16ClNSi
H 0.822 -1.244 -0.345
C 2.527 -2.933 1.032
Si 1.995 -1.645 2.280
C -2.853 2.117 -4.125
C 0.481 -0.498 0.391
C 3.470 -0.667 2.857
H 4.203 -1.311 3.346
N 0.869 -0.493 1.603
C -0.452 0.490 -0.135
H 3.228 -3.633 1.489
C -1.992 1.262 -3.449
H 3.027 -2.482 0.174
C -1.754 1.400 -2.079
C -3.488 3.127 -3.418
H -0.423 -0.305 -2.060
H 0.257 -3.014 3.382
H -2.256 2.558 -0.331
H -3.032 2.005 -5.184
C -0.835 0.472 -1.423
C 1.134 -2.457 3.715
H 1.679 -3.511 0.663
H -0.806 1.231 0.570
H -3.783 4.079 -1.521
H 3.962 -0.173 2.019
H 0.803 -1.710 4.435
H 1.799 -3.154 4.228
H -1.494 0.472 -3.995
Cl -4.566 4.199 -4.242
H 3.165 0.101 3.568
C -2.413 2.428 -1.393
C -3.275 3.288 -2.052

Rotational constants (GHz): 1.879, 0.116, 0.113

### C[Si](C)(C)/N=C/C=C\c1ccc(Cl)cc1, C12H16ClNSi

31
C12H16ClNSi
H -3.645 0.192 -3.417
H 5.463 -1.130 0.987
Si -2.565 0.288 -1.194
H -3.927 0.110 0.862
C 4.418 -0.956 1.197
C 2.297 -1.770 2.023
H 0.383 3.117 0.244
H 0.690 -0.361 2.017
C 0.696 2.088 0.372
H 2.544 2.671 1.136
C 1.726 -0.532 1.757
H -1.035 -1.594 -1.772
C 3.835 0.278 0.944
H 1.716 -2.566 2.463
H -3.228 1.852 -2.982
C 1.904 1.826 0.903
H -4.903 -0.208 -0.572
C -1.927 -1.470 -1.156
C -4.111 0.422 -0.166
N -1.413 1.424 -0.528
C 3.639 -1.974 1.731
H -4.472 1.451 -0.145
H -1.682 -1.788 -0.141
C -2.884 0.818 -2.949
C 2.478 0.504 1.196
H 0.121 0.060 -0.182
Cl 4.358 -3.513 2.058
H -2.687 -2.153 -1.538
H 4.438 1.076 0.532
C -0.248 1.092 -0.133
H -1.976 0.747 -3.547

Rotational constants (GHz): 0.882, 0.181, 0.162

### COC(=O)c1cc(S)[nH]n1, C5H6N2O2S

16
C5H6N2O2S
N 2.325 1.029 -0.201
H -2.226 -2.897 0.273
S 1.651 3.420 -1.319
C -0.269 -1.191 0.619
H 3.308 1.236 -0.206
C -2.454 -1.976 0.803
O 0.134 -2.202 1.128
O -1.569 -0.931 0.386
H -0.842 1.463 -0.670
H -2.358 -2.148 1.871
C 1.329 1.829 -0.668
N 1.893 -0.123 0.301
C 0.157 1.143 -0.440
H 1.806 3.040 -2.594
C 0.567 -0.064 0.159
H -3.450 -1.627 0.557

Rotational constants (GHz): 3.300, 0.554, 0.477